Computed reaction enthalpies from bond strengths (isolated molecules, 298.15 K, bond dissociation enthalpies in kJ/mol, ±2 kJ/mol)

O=C(O)C1COC(F)C1 + ClCl → O=C(O)C1COC(F)C1Cl + Cl; broken C-H in O=C(O)C1COC(F)C1 422, Cl-Cl in ClCl 242; formed C-Cl in O=C(O)C1COC(F)C1Cl 349, H-Cl in Cl 431; ΔH 664 - 780 = -116 kJ/mol